## Effects of one substituent, calculated (isolated molecules, 298.15 K, machine-learned potential, ±2 kJ/mol)

### Bond dissociation enthalpy

| substituent | molecule | product | bond dissociation enthalpy (kJ/mol) |
| --- | --- | --- | --- |
| methoxycarbonyl | COC(=O)C1CC(=O)N(C(F)(F)F)C1 | COC(=O)[C]1CC(=O)N(C(F)(F)F)C1 + [H] | 380.7 |
| tert-butyl | CC(C)(C)C1CC(=O)N(C(F)(F)F)C1 | CC(C)(C)[C]1CC(=O)N(C(F)(F)F)C1 + [H] | 402.4 |
| mercapto | O=C1CC(S)CN1C(F)(F)F | O=C1C[C](S)CN1C(F)(F)F + [H] | 388.3 |
| acetamido | CC(=O)NC1CC(=O)N(C(F)(F)F)C1 | CC(=O)N[C]1CC(=O)N(C(F)(F)F)C1 + [H] | 392.8 |
| bromo | O=C1CC(Br)CN1C(F)(F)F | O=C1C[C](Br)CN1C(F)(F)F + [H] | 406.7 |
| hydroxymethyl | O=C1CC(CO)CN1C(F)(F)F | O=C1C[C](CO)CN1C(F)(F)F + [H] | 412.8 |
| acetoxy | CC(=O)OC1CC(=O)N(C(F)(F)F)C1 | CC(=O)O[C]1CC(=O)N(C(F)(F)F)C1 + [H] | 416.4 |
| trifluoromethyl | O=C1CC(C(F)(F)F)CN1C(F)(F)F | O=C1C[C](C(F)(F)F)CN1C(F)(F)F + [H] | 417.3 |
| formyl | O=CC1CC(=O)N(C(F)(F)F)C1 | O=C[C]1CC(=O)N(C(F)(F)F)C1 + [H] | 368.9 |
| methylthio | CSC1CC(=O)N(C(F)(F)F)C1 | CS[C]1CC(=O)N(C(F)(F)F)C1 + [H] | 384.3 |
| fluoro | O=C1CC(F)CN1C(F)(F)F | O=C1C[C](F)CN1C(F)(F)F + [H] | 421.1 |
| aminomethyl | NCC1CC(=O)N(C(F)(F)F)C1 | NC[C]1CC(=O)N(C(F)(F)F)C1 + [H] | 407.6 |
| acetyl | CC(=O)C1CC(=O)N(C(F)(F)F)C1 | CC(=O)[C]1CC(=O)N(C(F)(F)F)C1 + [H] | 371.7 |
| dimethylamino | CN(C)C1CC(=O)N(C(F)(F)F)C1 | CN(C)[C]1CC(=O)N(C(F)(F)F)C1 + [H] | 381.9 |
| chloro | O=C1CC(Cl)CN1C(F)(F)F | O=C1C[C](Cl)CN1C(F)(F)F + [H] | 403.4 |
| isopropyl | CC(C)C1CC(=O)N(C(F)(F)F)C1 | CC(C)[C]1CC(=O)N(C(F)(F)F)C1 + [H] | 407.9 |
| cyano | N#CC1CC(=O)N(C(F)(F)F)C1 | N#C[C]1CC(=O)N(C(F)(F)F)C1 + [H] | 378.0 |
| H | O=C1CCCN1C(F)(F)F | O=C1C[CH]CN1C(F)(F)F + [H] | 412.8 |
| methoxy | COC1CC(=O)N(C(F)(F)F)C1 | CO[C]1CC(=O)N(C(F)(F)F)C1 + [H] | 398.4 |
| ethyl | CCC1CC(=O)N(C(F)(F)F)C1 | CC[C]1CC(=O)N(C(F)(F)F)C1 + [H] | 406.1 |
| ethynyl | C#CC1CC(=O)N(C(F)(F)F)C1 | C#C[C]1CC(=O)N(C(F)(F)F)C1 + [H] | 363.8 |
| carboxy | O=C(O)C1CC(=O)N(C(F)(F)F)C1 | O=C(O)[C]1CC(=O)N(C(F)(F)F)C1 + [H] | 379.8 |
| benzyl | O=C1CC(Cc2ccccc2)CN1C(F)(F)F | O=C1C[C](Cc2ccccc2)CN1C(F)(F)F + [H] | 406.4 |
| methyl | CC1CC(=O)N(C(F)(F)F)C1 | C[C]1CC(=O)N(C(F)(F)F)C1 + [H] | 404.4 |
| nitro | O=C1CC([N+](=O)[O-])CN1C(F)(F)F | O=C1C[C]([N+](=O)[O-])CN1C(F)(F)F + [H] | 395.2 |
| carbamoyl | NC(=O)C1CC(=O)N(C(F)(F)F)C1 | NC(=O)[C]1CC(=O)N(C(F)(F)F)C1 + [H] | 384.8 |
| amino | NC1CC(=O)N(C(F)(F)F)C1 | N[C]1CC(=O)N(C(F)(F)F)C1 + [H] | 382.8 |
| vinyl | C=CC1CC(=O)N(C(F)(F)F)C1 | C=C[C]1CC(=O)N(C(F)(F)F)C1 + [H] | 350.1 |
| hydroxy | O=C1CC(O)CN1C(F)(F)F | O=C1C[C](O)CN1C(F)(F)F + [H] | 399.4 |
| phenyl | O=C1CC(c2ccccc2)CN1C(F)(F)F | O=C1C[C](c2ccccc2)CN1C(F)(F)F + [H] | 357.3 |
| cyclopropyl | O=C1CC(C2CC2)CN1C(F)(F)F | O=C1C[C](C2CC2)CN1C(F)(F)F + [H] | 398.7 |
| methylsulfonyl | CS(=O)(=O)C1CC(=O)N(C(F)(F)F)C1 | CS(=O)(=O)[C]1CC(=O)N(C(F)(F)F)C1 + [H] | 412.5 |

| substituent | molecule | product | bond dissociation enthalpy (kJ/mol) |
| --- | --- | --- | --- |
| acetoxy | CC(=O)Oc1ccc(N(C)C)s1 | CC(=O)Oc1[c]cc(N(C)C)s1 + [H] | 484.9 |
| benzyl | CN(C)c1ccc(Cc2ccccc2)s1 | CN(C)c1c[c]c(Cc2ccccc2)s1 + [H] | 479.8 |
| mercapto | CN(C)c1ccc(S)s1 | CN(C)c1c[c]c(S)s1 + [H] | 483.2 |
| hydroxy | CN(C)c1ccc(O)s1 | CN(C)c1c[c]c(O)s1 + [H] | 484.8 |
| phenyl | CN(C)c1ccc(-c2ccccc2)s1 | CN(C)c1c[c]c(-c2ccccc2)s1 + [H] | 478.3 |
| carboxy | CN(C)c1ccc(C(=O)O)s1 | CN(C)c1c[c]c(C(=O)O)s1 + [H] | 485.6 |
| tert-butyl | CN(C)c1ccc(C(C)(C)C)s1 | CN(C)c1c[c]c(C(C)(C)C)s1 + [H] | 477.3 |
| chloro | CN(C)c1ccc(Cl)s1 | CN(C)c1c[c]c(Cl)s1 + [H] | 487.2 |
| amino | CN(C)c1ccc(N)s1 | CN(C)c1c[c]c(N)s1 + [H] | 480.7 |
| carbamoyl | CN(C)c1ccc(C(N)=O)s1 | CN(C)c1c[c]c(C(N)=O)s1 + [H] | 476.1 |
| nitro | CN(C)c1ccc([N+](=O)[O-])s1 | CN(C)c1c[c]c([N+](=O)[O-])s1 + [H] | 492.8 |
| methoxy | COc1ccc(N(C)C)s1 | COc1[c]cc(N(C)C)s1 + [H] | 484.4 |
| trifluoromethyl | CN(C)c1ccc(C(F)(F)F)s1 | CN(C)c1c[c]c(C(F)(F)F)s1 + [H] | 486.7 |
| dimethylamino | CN(C)c1ccc(N(C)C)s1 | CN(C)c1[c]cc(N(C)C)s1 + [H] | 480.1 |
| methylsulfonyl | CN(C)c1ccc(S(C)(=O)=O)s1 | CN(C)c1c[c]c(S(C)(=O)=O)s1 + [H] | 488.1 |
| cyano | CN(C)c1ccc(C#N)s1 | CN(C)c1c[c]c(C#N)s1 + [H] | 486.7 |
| formyl | CN(C)c1ccc(C=O)s1 | CN(C)c1c[c]c(C=O)s1 + [H] | 482.5 |
| cyclopropyl | CN(C)c1ccc(C2CC2)s1 | CN(C)c1c[c]c(C2CC2)s1 + [H] | 480.2 |
| acetyl | CC(=O)c1ccc(N(C)C)s1 | CC(=O)c1[c]cc(N(C)C)s1 + [H] | 479.1 |
| hydroxymethyl | CN(C)c1ccc(CO)s1 | CN(C)c1c[c]c(CO)s1 + [H] | 480.1 |
| isopropyl | CC(C)c1ccc(N(C)C)s1 | CC(C)c1[c]cc(N(C)C)s1 + [H] | 479.1 |
| acetamido | CC(=O)Nc1ccc(N(C)C)s1 | CC(=O)Nc1[c]cc(N(C)C)s1 + [H] | 483.3 |
| methyl | Cc1ccc(N(C)C)s1 | Cc1[c]cc(N(C)C)s1 + [H] | 479.8 |
| ethynyl | C#Cc1ccc(N(C)C)s1 | C#Cc1[c]cc(N(C)C)s1 + [H] | 484.5 |
| aminomethyl | CN(C)c1ccc(CN)s1 | CN(C)c1c[c]c(CN)s1 + [H] | 479.6 |
| vinyl | C=Cc1ccc(N(C)C)s1 | C=Cc1[c]cc(N(C)C)s1 + [H] | 481.1 |
| ethyl | CCc1ccc(N(C)C)s1 | CCc1[c]cc(N(C)C)s1 + [H] | 479.7 |
| bromo | CN(C)c1ccc(Br)s1 | CN(C)c1c[c]c(Br)s1 + [H] | 486.0 |
| H | 2-dimethylaminothiophene, CN(C)c1cccs1 | CN(C)c1c[c]cs1 + [H] | 480.1 |
| methylthio | CSc1ccc(N(C)C)s1 | CSc1[c]cc(N(C)C)s1 + [H] | 482.5 |
| fluoro | CN(C)c1ccc(F)s1 | CN(C)c1c[c]c(F)s1 + [H] | 490.5 |
| methoxycarbonyl | COC(=O)c1ccc(N(C)C)s1 | COC(=O)c1[c]cc(N(C)C)s1 + [H] | 485.3 |

### Proton affinity

| substituent | molecule | product | proton affinity (kJ/mol) |
| --- | --- | --- | --- |
| amino | CN(C)c1cccc(C(=O)NCN)c1 | CN(C)c1cccc(C(=[OH+])NCN)c1 | 953.2 |
| aminomethyl | CN(C)c1cccc(C(=O)NCCN)c1 | CN(C)c1cccc(C(=[OH+])NCCN)c1 | 991.1 |
| hydroxymethyl | CN(C)c1cccc(C(=O)NCCO)c1 | CN(C)c1cccc(C(=[OH+])NCCO)c1 | 943.6 |
| hydroxy | CN(C)c1cccc(C(=O)NCO)c1 | CN(C)c1cccc(C(=[OH+])NCO)c1 | 916.0 |
| methoxycarbonyl | COC(=O)CNC(=O)c1cccc(N(C)C)c1 | COC(=O)CNC(=[OH+])c1cccc(N(C)C)c1 | 941.4 |
| acetoxy | CC(=O)OCNC(=O)c1cccc(N(C)C)c1 | CC(=O)OCNC(=[OH+])c1cccc(N(C)C)c1 | 943.5 |
| ethyl | CCCNC(=O)c1cccc(N(C)C)c1 | CCCNC(=[OH+])c1cccc(N(C)C)c1 | 942.0 |
| cyclopropyl | CN(C)c1cccc(C(=O)NCC2CC2)c1 | CN(C)c1cccc(C(=[OH+])NCC2CC2)c1 | 945.3 |
| nitro | CN(C)c1cccc(C(=O)NC[N+](=O)[O-])c1 | CN(C)c1cccc(C(=[OH+])NC[N+](=O)[O-])c1 | 883.0 |
| ethynyl | C#CCNC(=O)c1cccc(N(C)C)c1 | C#CCNC(=[OH+])c1cccc(N(C)C)c1 | 923.1 |
| isopropyl | CC(C)CNC(=O)c1cccc(N(C)C)c1 | CC(C)CNC(=[OH+])c1cccc(N(C)C)c1 | 943.6 |
| carbamoyl | CN(C)c1cccc(C(=O)NCC(N)=O)c1 | CN(C)c1cccc(C(=[OH+])NCC(N)=O)c1 | 939.4 |
| cyano | CN(C)c1cccc(C(=O)NCC#N)c1 | CN(C)c1cccc(C(=[OH+])NCC#N)c1 | 892.2 |
| methylthio | CSCNC(=O)c1cccc(N(C)C)c1 | CSCNC(=[OH+])c1cccc(N(C)C)c1 | 926.8 |
| trifluoromethyl | CN(C)c1cccc(C(=O)NCC(F)(F)F)c1 | CN(C)c1cccc(C(=[OH+])NCC(F)(F)F)c1 | 903.1 |
| H | CNC(=O)c1cccc(N(C)C)c1 | CNC(=[OH+])c1cccc(N(C)C)c1 | 935.2 |
| methoxy | COCNC(=O)c1cccc(N(C)C)c1 | COCNC(=[OH+])c1cccc(N(C)C)c1 | 934.1 |
| carboxy | CN(C)c1cccc(C(=O)NCC(=O)O)c1 | CN(C)c1cccc(C(=[OH+])NCC(=O)O)c1 | 929.4 |
| fluoro | CN(C)c1cccc(C(=O)NCF)c1 | CN(C)c1cccc(C(=[OH+])NCF)c1 | 900.9 |
| dimethylamino | CN(C)CNC(=O)c1cccc(N(C)C)c1 | CN(C)CNC(=[OH+])c1cccc(N(C)C)c1 | 969.1 |
| vinyl | C=CCNC(=O)c1cccc(N(C)C)c1 | C=CCNC(=[OH+])c1cccc(N(C)C)c1 | 937.9 |
| tert-butyl | CN(C)c1cccc(C(=O)NCC(C)(C)C)c1 | CN(C)c1cccc(C(=[OH+])NCC(C)(C)C)c1 | 945.7 |
| formyl | CN(C)c1cccc(C(=O)NCC=O)c1 | CN(C)c1cccc(C(=[OH+])NCC=O)c1 | 926.9 |
| bromo | CN(C)c1cccc(C(=O)NCBr)c1 | CN(C)c1cccc(C(=[OH+])NCBr)c1 | 905.1 |
| mercapto | CN(C)c1cccc(C(=O)NCS)c1 | CN(C)c1cccc(C(=[OH+])NCS)c1 | 916.6 |
| acetamido | CC(=O)NCNC(=O)c1cccc(N(C)C)c1 | CC(=O)NCNC(=[OH+])c1cccc(N(C)C)c1 | 969.0 |
| methylsulfonyl | CN(C)c1cccc(C(=O)NCS(C)(=O)=O)c1 | CN(C)c1cccc(C(=[OH+])NCS(C)(=O)=O)c1 | 911.4 |
| acetyl | CC(=O)CNC(=O)c1cccc(N(C)C)c1 | CC(=O)CNC(=[OH+])c1cccc(N(C)C)c1 | 935.9 |
| chloro | CN(C)c1cccc(C(=O)NCCl)c1 | CN(C)c1cccc(C(=[OH+])NCCl)c1 | 904.5 |
| methyl | CCNC(=O)c1cccc(N(C)C)c1 | CCNC(=[OH+])c1cccc(N(C)C)c1 | 939.6 |